Bond dissociation enthalpy by substituent (calculated, gas phase, 298.15 K, machine-learned potential, ±0.03 eV):

substituent: molecule; product; bond dissociation enthalpy (eV)
2-furyl: CN(C)CC(=O)OC(=O)Cc1ccco1; CN(C)CC(=O)O[C]=O + [CH2]c1ccco1; 3.287
trifluoromethoxy: CN(C)CC(=O)OC(=O)COC(F)(F)F; CN(C)CC(=O)O[C]=O + [CH2]OC(F)(F)F; 3.801
amino: CN(C)CC(=O)OC(=O)CN; CN(C)CC(=O)O[C]=O + [CH2]N; 3.707
methylsulfonyl: CN(C)CC(=O)OC(=O)CS(C)(=O)=O; CN(C)CC(=O)O[C]=O + [CH2]S(C)(=O)=O; 4.011
H: CC(=O)OC(=O)CN(C)C; [CH3] + CN(C)CC(=O)O[C]=O; 4.027
tert-butyl: CN(C)CC(=O)OC(=O)CC(C)(C)C; CN(C)CC(=O)O[C]=O + [CH2]C(C)(C)C; 4.002